Calculated bonds broken and formed (gas phase, 298.15 K, bond dissociation enthalpies in kJ/mol, ±2 kJ/mol):

COCC1COCO1 + O (water) -> OCC1COCO1 + CO (methanol); broken C-O in COCC1COCO1 363, O-H in O (water) 496; formed C-O in OCC1COCO1 403, O-H in CO (methanol) 438; ΔH 859 - 841 = 18 kJ/mol

N#CCCC(N)C(N)=O + N (ammonia) -> NCC(N)C(N)=O + CC#N (acetonitrile); broken C-C in N#CCCC(N)C(N)=O 354, N-H in N (ammonia) 449; formed C-N in NCC(N)C(N)=O 373, C-H in CC#N (acetonitrile) 403; ΔH 803 - 776 = 27 kJ/mol

CC(=O)NC(C)CO + BrBr (bromine) -> CC(=O)NC(CO)CBr + Br (hydrogen bromide); broken C-H in CC(=O)NC(C)CO 428, Br-Br in BrBr (bromine) 192; formed C-Br in CC(=O)NC(CO)CBr 301, H-Br in Br (hydrogen bromide) 365; ΔH 620 - 666 = -46 kJ/mol